## Computed geometry and vibrations (gas phase, Å, at the energy minimum)

### C#C/C(O)=C/C(=O)CP(C)C, C8H11O2P

22
C#C/C(O)=C/C(=O)CP(C)C
C 4.1567 -2.0406 0.3650
C 3.2152 -1.3455 0.6543
C 2.0871 -0.5319 0.9913
O 2.3811 0.6119 1.5941
C 0.8137 -0.9235 0.7032
C -0.3075 -0.0796 1.0605
O -0.1351 1.0102 1.6314
C -1.6829 -0.5236 0.6873
P -2.3133 0.1980 -0.9164
C -2.1691 1.9899 -0.5641
C -0.8599 -0.0072 -2.0220
H 4.9890 -2.6497 0.1122
H 1.5027 1.0471 1.7628
H 0.6546 -1.8710 0.2151
H -1.7347 -1.6078 0.5931
H -2.3866 -0.1996 1.4537
H -1.1817 2.2725 -0.2015
H -2.9111 2.2765 0.1796
H -2.3872 2.5305 -1.4852
H 0.0470 0.4579 -1.6355
H -0.6701 -1.0653 -2.1996
H -1.1078 0.4509 -2.9793

Vibrational wavenumbers, cm⁻¹: 23, 52, 83, 125, 145, 177, 191, 217, 238, 252, 284, 313, 323, 391, 426, 560, 588, 660, 664, 675, 689, 707, 727, 769, 784, 821, 840, 908, 922, 937, 943, 968, 974, 1112, 1185, 1201, 1275, 1322, 1336, 1407, 1444, 1461, 1463, 1468, 1477, 1479, 1638, 1664, 2177, 3030, 3035, 3064, 3119, 3124, 3124, 3126, 3131, 3169, 3232, 3460
Zero-point energy: 107.4 kcal/mol
Entropy at 298.15 K (vibrations below 60 cm^-1 counted as 60): 467.7 J/(mol K)
Rotational constants (GHz): 1.868, 0.495, 0.446

### C#C/C(O)=C\C(=O)CP(C)C, C8H11O2P

22
C#C/C(O)=C\C(=O)CP(C)C
C -1.9130 2.4928 2.2988
C -1.1162 1.5881 2.2442
C -0.2356 0.4728 2.3643
O -0.2982 -0.1900 3.5500
C 0.6236 0.0364 1.4246
C 0.7878 0.6721 0.1066
O 0.1556 1.6577 -0.2371
C 1.7581 0.0053 -0.8269
P 0.9629 -1.1828 -2.0258
C -0.2259 -2.0767 -0.9441
C -0.2080 -0.0581 -2.8749
H -2.5943 3.3076 2.2852
H -0.9518 0.2430 4.1060
H 1.2234 -0.8294 1.6671
H 2.5246 -0.5466 -0.2829
H 2.2394 0.7656 -1.4417
H 0.3094 -2.6876 -0.2178
H -0.9102 -1.4113 -0.4174
H -0.8080 -2.7469 -1.5765
H -0.8202 0.5141 -2.1782
H -0.8497 -0.6613 -3.5174
H 0.3464 0.6353 -3.5061

Vibrational wavenumbers, cm⁻¹: 24, 32, 68, 120, 156, 180, 195, 214, 220, 244, 255, 264, 313, 379, 384, 402, 549, 600, 645, 662, 670, 675, 702, 726, 771, 784, 818, 844, 859, 923, 930, 965, 974, 1078, 1191, 1208, 1249, 1293, 1321, 1336, 1424, 1455, 1463, 1466, 1479, 1480, 1657, 1729, 2163, 3029, 3032, 3060, 3117, 3122, 3122, 3123, 3127, 3200, 3459, 3823
Zero-point energy: 106.9 kcal/mol
Entropy at 298.15 K (vibrations below 60 cm^-1 counted as 60): 476.5 J/(mol K)
Rotational constants (GHz): 1.710, 0.528, 0.474